Reaction energies (calculated, isolated molecules, 298.15 K, ±3 kJ/mol):

| reaction | type | reaction enthalpy (kJ/mol) |
| --- | --- | --- |
| O=C(O)C1CC(Cl)CC(CO)C1 + hydrogen chloride (Cl) -> O=C(O)C1CCCC(CO)C1 + chlorine (ClCl) | reverse of the chlorination of a saturated carbon | 133 |
| O=CC1CCCC(C(=O)O)C1 + hydrogen ([H][H]) -> O=C(O)C1CCCC(CO)C1 | reverse of the loss of hydrogen from the alcohol | -72 |
| COC(=O)C1CCCC(CO)C1 + water (O) -> O=C(O)C1CCCC(CO)C1 + methanol (CO) | reverse of the esterification with methanol | 20 |
| C=C1CCCC(C(=O)O)C1 + water (O) -> O=C(O)C1CCCC(CO)C1 | reverse of the loss of water | -29 |
| CCOc1ccc([N+](=O)[O-])cc1S(N)(=O)=O + water (O) -> CCOc1ccccc1S(N)(=O)=O + nitric acid (O[N+](=O)[O-]) | reverse of the nitration of the aromatic ring with nitric acid | 120 |
| CCOc1cccc([N+](=O)[O-])c1S(N)(=O)=O + water (O) -> CCOc1ccccc1S(N)(=O)=O + nitric acid (O[N+](=O)[O-]) | reverse of the nitration of the aromatic ring with nitric acid | 75 |
| CC(Cl)Oc1ccccc1S(N)(=O)=O + hydrogen chloride (Cl) -> CCOc1ccccc1S(N)(=O)=O + chlorine (ClCl) | reverse of the chlorination of a saturated carbon | 132 |
| CCOc1ccc(Cl)cc1S(N)(=O)=O + hydrogen chloride (Cl) -> CCOc1ccccc1S(N)(=O)=O + chlorine (ClCl) | reverse of the chlorination of the aromatic ring | 117 |
| CC(Cl)N1C(=O)CC(=O)NC1=O + hydrogen chloride (Cl) -> CCN1C(=O)CC(=O)NC1=O + chlorine (ClCl) | reverse of the chlorination of a saturated carbon | 106 |
| CCN1C(=O)NC(=O)C(Cl)C1=O + hydrogen chloride (Cl) -> CCN1C(=O)CC(=O)NC1=O + chlorine (ClCl) | reverse of the chlorination of a saturated carbon | 88 |
| COC(=O)OCCN + water (O) -> NCCOC(=O)O + methanol (CO) | reverse of the esterification with methanol | 19 |
| NCC(Cl)OC(=O)O + hydrogen chloride (Cl) -> NCCOC(=O)O + chlorine (ClCl) | reverse of the chlorination of a saturated carbon | 127 |
| ethylamine (CCN) + COC(=O)O -> NCCOC(=O)O + methane (C) | reverse of the exchange of groups with methane | -25 |
| NC(Cl)COC(=O)O + hydrogen chloride (Cl) -> NCCOC(=O)O + chlorine (ClCl) | reverse of the chlorination of a saturated carbon | 145 |
| CC1COC(=O)C1 + hydrogen ([H][H]) -> CC1COC(O)C1 | reverse of the loss of hydrogen from the alcohol | -15 |
| CC1COC(O)C1Cl + hydrogen chloride (Cl) -> CC1COC(O)C1 + chlorine (ClCl) | reverse of the chlorination of a saturated carbon | 124 |
| CC1C=COC1 + water (O) -> CC1COC(O)C1 | reverse of the loss of water | -67 |
| OC1CC(CCl)CO1 + hydrogen chloride (Cl) -> CC1COC(O)C1 + chlorine (ClCl) | reverse of the chlorination of a saturated carbon | 119 |
| CCCCNC(=O)NCOC(C)=O -> CC(=O)OCNC(=O)NCC1CC1 + hydrogen ([H][H]) | reverse of the opening of the three-membered ring with hydrogen | 147 |
| ethane (CC) + O=COCNC(=O)NCC1CC1 -> CC(=O)OCNC(=O)NCC1CC1 + methane (C) | reverse of the exchange of groups with methane | -44 |
| CC(=O)OCN + O=C(O)NCC1CC1 -> CC(=O)OCNC(=O)NCC1CC1 + water (O) | reverse of the hydrolysis of the C(=O)-N bond | -13 |
| CC(=O)OCNC(=O)NCC1(Cl)CC1 + hydrogen chloride (Cl) -> CC(=O)OCNC(=O)NCC1CC1 + chlorine (ClCl) | reverse of the chlorination of a saturated carbon | 132 |
| CC(Cl)c1c[nH]c2cc(CN)ccc12 + hydrogen chloride (Cl) -> CCc1c[nH]c2cc(CN)ccc12 + chlorine (ClCl) | reverse of the chlorination of a saturated carbon | 129 |
| CCc1c[nH]c2cc(C(N)Cl)ccc12 + hydrogen chloride (Cl) -> CCc1c[nH]c2cc(CN)ccc12 + chlorine (ClCl) | reverse of the chlorination of a saturated carbon | 144 |
| CCc1c[nH]c2cc(CN)c([N+](=O)[O-])cc12 + water (O) -> CCc1c[nH]c2cc(CN)ccc12 + nitric acid (O[N+](=O)[O-]) | reverse of the nitration of the aromatic ring with nitric acid | 129 |
| CCc1c(Cl)[nH]c2cc(CN)ccc12 + hydrogen chloride (Cl) -> CCc1c[nH]c2cc(CN)ccc12 + chlorine (ClCl) | reverse of the chlorination of the aromatic ring | 120 |
| CS(=O)(=O)CNC(=O)C(CCO)C(N)=O -> CS(=O)(=O)CNC(=O)C(C#N)CCO + water (O) | reverse of the addition of water to the C≡N bond | 89 |
| hydrogen cyanide (C#N) + CC(CCO)C(=O)NCS(C)(=O)=O -> CS(=O)(=O)CNC(=O)C(C#N)CCO + methane (C) | reverse of the exchange of groups with methane | -22 |
| CC(C#N)C(=O)NCS(C)(=O)=O + ethanol (CCO) -> CS(=O)(=O)CNC(=O)C(C#N)CCO + methane (C) | reverse of the exchange of groups with methane | -21 |
| N#CC(CCO)C(=O)NCS(=O)(=O)CCl + hydrogen chloride (Cl) -> CS(=O)(=O)CNC(=O)C(C#N)CCO + chlorine (ClCl) | reverse of the chlorination of a saturated carbon | 89 |